## Bonds broken and formed (calculated, gas phase, 298.15 K, bond dissociation enthalpies in kJ/mol, from a machine-learned potential, ±2 kJ/mol)

CC(=O)N=Cc1ccco1 + O (water) → ON=Cc1ccco1 + CC=O (acetaldehyde); broken N-C in CC(=O)N=Cc1ccco1 331, O-H in O (water) 496; formed N-O in ON=Cc1ccco1 269, C-H in CC=O (acetaldehyde) 373; ΔH 827 - 642 = 185 kJ/mol

CC(=O)OCC(=O)N=Cc1ccc(N)cc1 + C (methane) → CC(=O)N=Cc1ccc(N)cc1 + COC(C)=O (methyl acetate); broken C-C in CC(=O)OCC(=O)N=Cc1ccc(N)cc1 276, C-H in C (methane) 438; formed C-C in CC(=O)N=Cc1ccc(N)cc1 284, C-H in COC(C)=O (methyl acetate) 416; ΔH 714 - 700 = 14 kJ/mol